Computed heats of reaction (gas phase, 298.15 K, ±0.02 eV)

reaction	type	reaction enthalpy (eV)	Gibbs energy of reaction (eV)	log10 K
CS(=O)CC(=N)N + C -> CC(=N)N + CS(C)=O	exchange of groups with methane	0.234	0.108	-1.8
CS(=O)CC(=N)N + ClCl -> N=C(N)CS(=O)CCl + Cl	chlorination of a saturated carbon	-1.069	-1.042	17.6